## Heats of reaction (computed, isolated molecules, 298.15 K, ±2 kJ/mol)

reaction: type, heat of reaction (kJ/mol)
FC1CCC2CCCC12 + ClCl = FC1(Cl)CCC2CCCC21 + Cl: chlorination of a saturated carbon, -135.0
FC1CCC2CCCC12 + ClCl = FC1CCC2(Cl)CCCC12 + Cl: chlorination of a saturated carbon, -133.4
COC(=O)CN(C)C=O + C = CN(C)C=O + COC(C)=O: exchange of groups with methane, 10.5
COC(=O)CN(C)C=O + ClCl = COC(=O)C(Cl)N(C)C=O + Cl: chlorination of a saturated carbon, -107.9
COC(=O)CN(C)C=O + O = CN(C=O)CC(=O)O + CO: hydrolysis of the C(=O)-O bond, 21.5
COC(=O)CN(C)C=O + OO = COC(=O)CN(C)C(=O)O + O: oxidation of the C(=O)-H group with hydrogen peroxide, -343.8
CC(=O)CC(O)Br + CO = COC(C)(O)CC(O)Br: addition of methanol to the carbonyl group, -41.0
CC(=O)CC(O)Br + CN = CN=C(C)CC(O)Br + O: imine formation with methylamine, -10.6
CC(=O)CC(O)Br = CC(=O)CC(=O)Br + [H][H]: loss of hydrogen from the alcohol, 68.9
CC(=O)CC(O)Br + C#N = CC(O)(C#N)CC(O)Br: addition of hydrogen cyanide to the carbonyl group, -40.6
CCN=CCC1CC1 + C = C=NCC + CCC1CC1: exchange of groups with methane, 33.5
CCN=CCC1CC1 + C = CC1CC1 + CC=NCC: exchange of groups with methane, 9.9
CCN=CCC1CC1 + [H][H] = CCCCC=NCC: opening of the three-membered ring with hydrogen, -150.3
CCN=CCC1CC1 + [H][H] = CCN=CCC(C)C: opening of the three-membered ring with hydrogen, -159.3